## Calculated bond lengths and angles (isolated molecules, atoms numbered as in the SMILES, hydrogens last)

### CCO[C@@]1([C@@H](O)/C=N/c2ncn[nH]2)C[C@H]1[C@@H](CO)SC

bond: length (Å)
C1-C2: 1.508
C2-O3: 1.425
O3-C4: 1.396
C4-C5: 1.515
C5-O6: 1.419
C5-C7: 1.499
C7=N8: 1.277
N8-C9: 1.391
C9:N10: 1.321
N10:C11: 1.357
C11:N12: 1.324
N12:N13: 1.349
C4-C14: 1.500
C14-C15: 1.511
C15-C16: 1.504
C16-C17: 1.525
C17-O18: 1.412
C16-S19: 1.820
S19-C20: 1.802
C15-C4: 1.496
N13:C9: 1.343

angle: value (degrees)
C1-C2-O3: 107.6
C2-O3-C4: 114.1
O3-C4-C5: 113.1
O3-C4-C14: 118.2
O3-C4-C15: 115.2
C5-C4-C14: 120.7
C5-C4-C15: 119.4
C14-C4-C15: 60.6
C4-C5-O6: 107.9
C4-C5-C7: 109.2
O6-C5-C7: 110.6
C5-C7-N8: 119.6
C7-N8-C9: 116.7
N8-C9-N10: 130.5

### CCO[C@@]1([C@H](O)/C=N/c2ncn[nH]2)C[C@@H]1[C@@H](CO)SC

bond: length (Å)
C1-C2: 1.508
C2-O3: 1.428
O3-C4: 1.396
C4-C5: 1.514
C5-O6: 1.409
C5-C7: 1.499
C7=N8: 1.276
N8-C9: 1.390
C9:N10: 1.320
N10:C11: 1.358
C11:N12: 1.323
N12:N13: 1.350
C4-C14: 1.501
C14-C15: 1.512
C15-C16: 1.505
C16-C17: 1.526
C17-O18: 1.410
C16-S19: 1.820
S19-C20: 1.803
C15-C4: 1.498
N13:C9: 1.342

angle: value (degrees)
C1-C2-O3: 107.4
C2-O3-C4: 114.7
O3-C4-C5: 115.2
O3-C4-C14: 116.9
O3-C4-C15: 112.9
C5-C4-C14: 118.9
C5-C4-C15: 121.4
C14-C4-C15: 60.5
C4-C5-O6: 111.3
C4-C5-C7: 109.1
O6-C5-C7: 111.7
C5-C7-N8: 118.7
C7-N8-C9: 117.2
N8-C9-N10: 130.1

### CCO[C@@]1([C@H](O)/C=N/c2ncn[nH]2)C[C@@H]1[C@H](CO)SC

bond: length (Å)
C1-C2: 1.508
C2-O3: 1.425
O3-C4: 1.399
C4-C5: 1.525
C5-O6: 1.402
C5-C7: 1.500
C7=N8: 1.276
N8-C9: 1.390
C9:N10: 1.320
N10:C11: 1.358
C11:N12: 1.323
N12:N13: 1.349
C4-C14: 1.492
C14-C15: 1.514
C15-C16: 1.506
C16-C17: 1.524
C17-O18: 1.410
C16-S19: 1.822
S19-C20: 1.801
C15-C4: 1.508
N13:C9: 1.342

angle: value (degrees)
C1-C2-O3: 107.5
C2-O3-C4: 114.3
O3-C4-C5: 112.0
O3-C4-C14: 115.0
O3-C4-C15: 116.0
C5-C4-C14: 119.6
C5-C4-C15: 124.5
C14-C4-C15: 60.6
C4-C5-O6: 112.1
C4-C5-C7: 108.4
O6-C5-C7: 111.1
C5-C7-N8: 118.4
C7-N8-C9: 117.2
N8-C9-N10: 129.8

### N#Cc1nc2c(B(O)OCO)cc(/C=N/O/C=N\O)cc2s1

bond: length (Å)
N1#C2: 1.158
C2-C3: 1.428
C3:N4: 1.300
N4:C5: 1.381
C5:C6: 1.412
C6-B7: 1.578
B7-O8: 1.352
B7-O9: 1.362
O9-C10: 1.417
C10-O11: 1.392
C6:C12: 1.383
C12:C13: 1.413
C13-C14: 1.462
C14=N15: 1.277
N15-O16: 1.405
O16-C17: 1.356
C17=N18: 1.268
N18-O19: 1.402
C13:C20: 1.388
C20:C21: 1.395
C21:S22: 1.724
S22:C3: 1.734
C21:C5: 1.404

angle: value (degrees)
N1-C2-C3: 177.9
C2-C3-N4: 123.2
C2-C3-S22: 120.0
N4-C3-S22: 116.8
C3-N4-C5: 110.1
N4-C5-C6: 124.1
N4-C5-C21: 114.6
C6-C5-C21: 121.2
C5-C6-B7: 121.9
C5-C6-C12: 116.6
B7-C6-C12: 121.4
C6-B7-O8: 122.6
C6-B7-O9: 116.4
O8-B7-O9: 121.0

### N#Cc1nc2c(B(O)OCO)cc(/C=N\O/C=N\O)cc2s1

bond: length (Å)
N1#C2: 1.158
C2-C3: 1.428
C3:N4: 1.300
N4:C5: 1.382
C5:C6: 1.407
C6-B7: 1.575
B7-O8: 1.363
B7-O9: 1.354
O9-C10: 1.423
C10-O11: 1.387
C6:C12: 1.388
C12:C13: 1.417
C13-C14: 1.468
C14=N15: 1.281
N15-O16: 1.400
O16-C17: 1.357
C17=N18: 1.268
N18-O19: 1.403
C13:C20: 1.395
C20:C21: 1.390
C21:S22: 1.726
S22:C3: 1.734
C21:C5: 1.405

angle: value (degrees)
N1-C2-C3: 177.8
C2-C3-N4: 123.1
C2-C3-S22: 119.9
N4-C3-S22: 117.0
C3-N4-C5: 110.0
N4-C5-C6: 124.3
N4-C5-C21: 114.6
C6-C5-C21: 121.1
C5-C6-B7: 121.7
C5-C6-C12: 117.3
B7-C6-C12: 121.1
C6-B7-O8: 122.3
C6-B7-O9: 117.7
O8-B7-O9: 119.9

### CCN[C@@]1(CO[C@H]2CC[C@@H]3OCCNC[C@@H]3N2)CNCN[C@@H]1F

bond: length (Å)
C1-C2: 1.517
C2-N3: 1.460
N3-C4: 1.467
C4-C5: 1.522
C5-O6: 1.420
O6-C7: 1.411
C7-C8: 1.521
C8-C9: 1.525
C9-C10: 1.521
C10-O11: 1.425
O11-C12: 1.413
C12-C13: 1.533
C13-N14: 1.451
N14-C15: 1.456
C15-C16: 1.527
C16-N17: 1.464
C4-C18: 1.532
C18-N19: 1.456
N19-C20: 1.454
C20-N21: 1.462
N21-C22: 1.433
C22-F23: 1.389
C22-C4: 1.542
N17-C7: 1.460
C16-C10: 1.533

angle: value (degrees)
C1-C2-N3: 109.6
C2-N3-C4: 116.4
N3-C4-C5: 112.6
N3-C4-C18: 110.8
N3-C4-C22: 104.5
C5-C4-C18: 109.8
C5-C4-C22: 110.8
C18-C4-C22: 108.0
C4-C5-O6: 108.0
C5-O6-C7: 113.2
O6-C7-C8: 107.3
O6-C7-N17: 109.2
C8-C7-N17: 114.0
C7-C8-C9: 111.8